**Computed conformers (isolated molecules, atoms numbered as in the SMILES, hydrogens last, machine-learned potential, ±0.4 kJ/mol)**

**CC(C)(C)N(O)[C@H]1CCCCCN1**

| conformer | shape | energy above the lowest (kJ/mol) |
| --- | --- | --- |
| 1 | C1-C2-N5-O6 175°; C2-N5-O6-H23 -115°; C2-N5-C7-C8 154° | 0.00 |
| 2 | C1-C2-N5-O6 -72°; C2-N5-O6-H23 132°; C2-N5-C7-C8 60° | 3.70 |
| 3 | C1-C2-N5-O6 -49°; C2-N5-O6-H23 -85°; C2-N5-C7-C8 -57°; hydrogen bond O6-H···N13 1.99 Å | 3.89 |
| 4 | C1-C2-N5-O6 -66°; C2-N5-O6-H23 154°; C2-N5-C7-C8 78° | 4.11 |
| 5 | C1-C2-N5-O6 -61°; C2-N5-O6-H23 111°; C2-N5-C7-C8 82° | 11.68 |

**CC(C)(C)N(O)[C@H]1CN[C@H]2CO[C@](S)(/C(C#N)=N/O)[C@H]12**

| conformer | shape | energy above the lowest (kJ/mol) |
| --- | --- | --- |
| 1 | C1-C2-N5-O6 56°; C2-N5-O6-H30 116°; C2-N5-C7-C8 72°; O12-C13-S14-H38 -73°; O12-C13-C15-C16 -60° | 0.00 |
| 2 | C1-C2-N5-O6 59°; C2-N5-O6-H30 107°; C2-N5-C7-C8 77°; O12-C13-S14-H38 -56°; O12-C13-C15-C16 172° | 1.50 |
| 3 | C1-C2-N5-O6 -179°; C2-N5-O6-H30 110°; C2-N5-C7-C8 77°; O12-C13-S14-H38 -69°; O12-C13-C15-C16 -61° | 3.25 |
| 4 | C1-C2-N5-O6 66°; C2-N5-O6-H30 -114°; C2-N5-C7-C8 85°; O12-C13-S14-H38 -38°; O12-C13-C15-C16 170° | 6.63 |
| 5 | C1-C2-N5-O6 177°; C2-N5-O6-H30 58°; C2-N5-C7-C8 80°; O12-C13-S14-H38 153°; O12-C13-C15-C16 169°; hydrogen bond O6-H···N17 2.28 Å | 12.07 |

**CC(C)(C)N(O)[C@H]1CN[C@H]2CO[C@](S)(/C(C#N)=N/O)[C@@H]12**

| conformer | shape | energy above the lowest (kJ/mol) |
| --- | --- | --- |
| 1 | C1-C2-N5-O6 59°; C2-N5-O6-H30 137°; C2-N5-C7-C8 82°; O12-C13-S14-H38 73°; O12-C13-C15-C16 51°; hydrogen bond O6-H···O12 2.05 Å | 0.00 |
| 2 | C1-C2-N5-O6 -56°; C2-N5-O6-H30 -118°; C2-N5-C7-C8 83°; O12-C13-S14-H38 -47°; O12-C13-C15-C16 -52° | 3.56 |
| 3 | C1-C2-N5-O6 176°; C2-N5-O6-H30 -148°; C2-N5-C7-C8 61°; O12-C13-S14-H38 169°; O12-C13-C15-C16 35°; hydrogen bond O6-H···N18 1.91 Å | 5.10 |
| 4 | C1-C2-N5-O6 58°; C2-N5-O6-H30 148°; C2-N5-C7-C8 79°; O12-C13-S14-H38 82°; O12-C13-C15-C16 -172°; hydrogen bond O6-H···O12 1.95 Å | 8.89 |
| 5 | C1-C2-N5-O6 -176°; C2-N5-O6-H30 128°; C2-N5-C7-C8 89°; O12-C13-S14-H38 158°; O12-C13-C15-C16 -175° | 15.81 |

**CC(C)(C)N(O)[C@H]1CN[C@H]2CO[C@](S)(/C(C#N)=N\O)[C@H]12**

| conformer | shape | energy above the lowest (kJ/mol) |
| --- | --- | --- |
| 1 | C1-C2-N5-O6 -69°; C2-N5-O6-H30 116°; C2-N5-C7-C8 68°; O12-C13-S14-H38 -65°; O12-C13-C15-C16 -124° | 0.00 |
| 2 | C1-C2-N5-O6 62°; C2-N5-O6-H30 108°; C2-N5-C7-C8 78°; O12-C13-S14-H38 -38°; O12-C13-C15-C16 -5° | 0.46 |
| 3 | C1-C2-N5-O6 55°; C2-N5-O6-H30 113°; C2-N5-C7-C8 73°; O12-C13-S14-H38 171°; O12-C13-C15-C16 162° | 3.25 |
| 4 | C1-C2-N5-O6 174°; C2-N5-O6-H30 123°; C2-N5-C7-C8 66°; O12-C13-S14-H38 41°; O12-C13-C15-C16 -9° | 4.69 |

**CC(C)(C)N(O)c1ccco1**

| conformer | shape | energy above the lowest (kJ/mol) |
| --- | --- | --- |
| 1 | C1-C2-N5-O6 -175°; C2-N5-O6-H21 -126°; C2-N5-C7-C8 -90° | 0.00 |
| 2 | C1-C2-N5-O6 -65°; C2-N5-O6-H21 122°; C2-N5-C7-C8 18° | 6.41 |
| 3 | C1-C2-N5-O6 -74°; C2-N5-O6-H21 73°; C2-N5-C7-C8 -133° | 13.61 |

**CC(C)(C)N(O)c1nnns1**

| conformer | shape | energy above the lowest (kJ/mol) |
| --- | --- | --- |
| 1 | C1-C2-N5-O6 49°; C2-N5-O6-H21 -104°; C2-N5-C7-N8 39° | 0.00 |
| 2 | C1-C2-N5-O6 167°; C2-N5-O6-H21 150°; C2-N5-C7-N8 -146°; hydrogen bond O6-H···N8 1.88 Å | 5.57 |
| 3 | C1-C2-N5-O6 -79°; C2-N5-O6-H21 69°; C2-N5-C7-N8 27° | 10.14 |